Enthalpies of homolysis (computed, isolated molecules, 298.15 K, ±0.6 kcal/mol)

COC(=O)c1cccnc1N(C)C:

bond: radicals formed | enthalpy of homolysis (kcal/mol)
- C-N: C[N]c1ncccc1C(=O)OC + [CH3] | 74.6
- C-O: [CH3] + CN(C)c1ncccc1C([O])=O | 81.8
- C-H: [CH2]N(C)c1ncccc1C(=O)OC + [H] | 91.8
- C-N: COC(=O)c1[c]nccc1 + C[N]C | 92.5
- C-O: C[O] + CN(C)c1ncccc1[C]=O | 97.8
- C-H: [CH2]OC(=O)c1cccnc1N(C)C + [H] | 99.0
- C-C: CO[C]=O + CN(C)c1[c]cccn1 | 101.3
- C-H: COC(=O)c1cc[c]nc1N(C)C + [H] | 106.3
- C-H: COC(=O)c1[c]ccnc1N(C)C + [H] | 112.2
- C-H: COC(=O)c1c[c]cnc1N(C)C + [H] | 114.8

COC(=O)c1ncccc1-c1ccc(C#N)cc1:

- C-O: [CH3] + N#Cc1ccc(-c2cccnc2C([O])=O)cc1 | 87.3
- C-C: CO[C]=O + N#Cc1ccc(-c2[c]nccc2)cc1 | 95.9
- C-O: C[O] + N#Cc1ccc(-c2cccnc2[C]=O)cc1 | 98.9
- C-H: [CH2]OC(=O)c1ncccc1-c1ccc(C#N)cc1 + [H] | 99.5
- C-H: COC(=O)c1n[c]ccc1-c1ccc(C#N)cc1 + [H] | 108.1
- C-H: COC(=O)c1ncc[c]c1-c1ccc(C#N)cc1 + [H] | 112.6
- C-H: COC(=O)c1nc[c]cc1-c1ccc(C#N)cc1 + [H] | 113.6
- C-H: COC(=O)c1ncccc1-c1[c]cc(C#N)cc1 + [H] | 113.6
- C-H: COC(=O)c1ncccc1-c1c[c]c(C#N)cc1 + [H] | 114.5
- C-C: COC(=O)c1[c]cccn1 + N#Cc1cc[c]cc1 | 116.7
- C-C: COC(=O)c1ncccc1-c1cc[c]cc1 + [C]#N | 133.6

COC(=O)c1ncccc1-c1ccccc1:

- C-O: [CH3] + [O]C(=O)c1ncccc1-c1ccccc1 | 86.8
- C-C: CO[C]=O + [c]1ncccc1-c1ccccc1 | 96.1
- C-O: C[O] + O=[C]c1ncccc1-c1ccccc1 | 98.4
- C-H: [CH2]OC(=O)c1ncccc1-c1ccccc1 + [H] | 99.6
- C-H: COC(=O)c1n[c]ccc1-c1ccccc1 + [H] | 108.0
- C-H: COC(=O)c1ncc[c]c1-c1ccccc1 + [H] | 112.6
- C-H: COC(=O)c1ncccc1-c1c[c]ccc1 + [H] | 112.7
- C-H: COC(=O)c1ncccc1-c1[c]cccc1 + [H] | 113.0
- C-H: COC(=O)c1ncccc1-c1cc[c]cc1 + [H] | 113.0
- C-H: COC(=O)c1nc[c]cc1-c1ccccc1 + [H] | 113.3
- C-C: COC(=O)c1[c]cccn1 + [c]1ccccc1 | 116.6